## Cube of single atoms of C and H, C9H10, computed

Start (Å):
H (-0.04, 0.10, -0.01); C (1.01, 0.02, -0.07); H (2.06, -0.05, 0.00); C (2.22, 0.94, -0.08); H (2.23, 1.94, -0.03); C (1.43, 2.22, 0.09); H (0.37, 2.11, -0.09); C (-0.12, 1.42, 0.06); H (-0.02, 0.09, 1.64); C (1.54, 0.05, 2.14); H (2.19, 0.31, 2.22); C (2.13, 1.37, 2.22); H (1.97, 2.06, 2.22); C (0.88, 2.16, 2.22); H (-0.01, 2.04, 2.22); C (0.02, 1.06, 2.19); H (2.25, 0.07, 1.13); C (2.15, 2.12, 1.11); H (0.08, 2.23, 1.01)

Relaxed: C6H6 and C3H4
Energy released: 7102 kJ/mol, ±2%

Relaxed positions (Å):
H -0.69 1.21 -0.55
C 0.83 -0.12 -1.13
H 1.73 -2.20 -1.17
C 1.31 -1.23 -1.15
H 3.71 3.50 -0.49
C 3.40 2.98 0.38
H 0.06 1.57 -2.11
C 0.25 1.22 -1.10
H -1.11 0.72 4.48
C 1.35 0.86 2.28
H 3.40 1.00 2.88
C 2.60 1.67 2.56
H 2.41 2.37 3.37
C 0.23 1.05 2.92
H -1.62 1.96 3.20
C -0.89 1.25 3.57
H 1.41 0.11 1.51
C 3.05 2.40 1.37
H 0.93 1.91 -0.61

## House of single atoms of H, O and S, H4S6O5

Start (Å):
S (-2.47, 0.03, 0.03); O (-1.36, 0.05, 0.03); S (1.05, -0.05, 0.05); O (2.20, -0.09, -0.02); H (2.46, 0.84, 0.08); S (2.52, 2.10, 0.05); O (2.55, 3.28, -0.05); H (1.76, 4.19, -0.04); S (0.96, 5.03, 0.02); O (0.03, 5.81, 0.01); H (-0.82, 5.28, 0.05); S (-1.58, 4.36, -0.05); O (-2.49, 3.50, 0.06); H (-2.53, 2.56, 0.03); S (-2.59, 1.20, -0.03)

Relaxed: H2S2O2, S2O and 2 HSO
Energy released: 8223 kJ/mol, ±2%

Heated to 2200 K, 1.5 ps at each temperature: H2S2O2, HS2O, HSO and SO

## Ladder of single atoms of Ca and F, Ca9F8

Start (Å):
Ca (-0.03, 0.01, -0.06); Ca (-0.01, 2.10, 0.06); Ca (-0.02, 4.19, 0.01); Ca (-0.03, 6.29, -0.05); Ca (-0.00, 8.39, -0.00); Ca (-0.05, 10.41, -0.11); Ca (-0.04, 12.57, 0.08); F (4.37, 0.12, 0.01); F (4.32, 2.13, -0.06); F (4.37, 4.09, 0.01); F (4.35, 6.22, 0.01); F (4.41, 8.31, -0.11); F (4.41, 10.47, -0.00); F (4.45, 12.49, 0.09); Ca (2.28, 2.45, -0.04); F (2.23, 6.61, 0.05); Ca (2.22, 10.58, 0.01)

Relaxed: Ca5F5 and Ca4F3
Energy released: 5906 kJ/mol, ±2%

Heated to 2200 K, 1.5 ps at each temperature: Ca7F7 and Ca2F